# Calculated isomers (gas phase, 298.15 K)

## C4H7NO3 (±1.5 kJ/mol)

| isomer | enthalpy above the lowest of these (kJ/mol) |
| --- | --- |
| O/N=C(\O)C[C@H]1CO1 | 121 |
| O=C/C(CCO)=N/O | 71 |
| COC(=O)/C(C)=N/O | 15 |
| CC(=O)OC/C=N/O | 15 |
| CC(=O)C/C(O)=N/O | 0 |

## C13H12N2O2 (±1.1 kJ/mol)

| isomer | enthalpy above the lowest of these (kJ/mol) |
| --- | --- |
| CC[C@H]1C(=O)NC(=O)[C@H]1c1ccc(C#N)cc1 | 6 |
| CC[C@H]1C(=O)NC(=O)[C@@H]1c1ccc(C#N)cc1 | 0 |

## C9H15F (±0.8 kJ/mol)

| isomer | enthalpy above the lowest of these (kJ/mol) |
| --- | --- |
| C=C[C@@H]1CC[C@H](CF)CC1 | 8 |
| C=C[C@@H]1CC[C@@H](CF)CC1 | 0 |

## C4H7FO3S (±0.8 kJ/mol)

| isomer | enthalpy above the lowest of these (kJ/mol) |
| --- | --- |
| CS(=O)(=O)[C@H](O)/C=C\F | 5 |
| CS(=O)(=O)[C@H](O)/C=C/F | 0 |

## C3H7BO3 (±1.4 kJ/mol)

| isomer | enthalpy above the lowest of these (kJ/mol) |
| --- | --- |
| O=C(O)CCBO | 156 |
| C=COCB(O)O | 130 |
| OC/C=C\B(O)O | 102 |
| O=CCCB(O)O | 49 |
| C[C@H](C=O)B(O)O | 45 |
| C/C(O)=C/B(O)O | 35 |
| CC(=O)CB(O)O | 8 |
| C=CCOB(O)O | 0 |

## C7H14N2OSi (±2 kJ/mol)

| isomer | enthalpy above the lowest of these (kJ/mol) |
| --- | --- |
| COc1cc([Si](C)(C)C)[nH]n1 | 173 |
| C[Si](C)(C)c1cc(CO)n[nH]1 | 145 |
| C[Si](C)(C)n1cc(CO)cn1 | 95 |
| C[Si](C)(C)OCc1ncc[nH]1 | 0 |

## C8H12N2O (±0.9 kJ/mol)

| isomer | enthalpy above the lowest of these (kJ/mol) |
| --- | --- |
| CN(C)[C@H]1N[C@H]1c1ccco1 | 5 |
| CN(C)[C@H]1N[C@@H]1c1ccco1 | 0 |

## C4H7NO2S (±0.8 kJ/mol)

| isomer | enthalpy above the lowest of these (kJ/mol) |
| --- | --- |
| CC(=O)O[C@H]1N[C@H]1S | 7 |
| CC(=O)O[C@H]1N[C@@H]1S | 0 |